# Reaction enthalpies from bond strengths (computed, gas phase, 298.15 K, bond dissociation enthalpies in kcal/mol, ±0.5 kcal/mol)

O=C(O)N1C=CC=CC1 + CCl → CC(=O)O + ClN1C=CC=CC1: ΔH 31.7 kcal/mol
  broken: C-N in O=C(O)N1C=CC=CC1 76.6, C-Cl in CCl 83.6
  formed: C-C in CC(=O)O 93.8, N-Cl in ClN1C=CC=CC1 34.7

OCCN1C=CC=CC1 + ClCl → ClCN1C=CC=CC1 + OCCl: ΔH -25.3 kcal/mol
  broken: C-C in OCCN1C=CC=CC1 77.9, Cl-Cl in ClCl 57.8
  formed: C-Cl in ClCN1C=CC=CC1 77.8, C-Cl in OCCl 83.2

C=CC1C=CC(F)C=C1 + BrBr → C=CBr + FC1C=CC(Br)C=C1: ΔH -4.8 kcal/mol
  broken: C-C in C=CC1C=CC(F)C=C1 76.1, Br-Br in BrBr 46.0
  formed: C-Br in C=CBr 79.8, C-Br in FC1C=CC(Br)C=C1 47.1

C=CCC1C=CCC=C1 + Cl → ClC1C=CCC=C1 + C=CC: ΔH 4.8 kcal/mol
  broken: C-C in C=CCC1C=CCC=C1 50.2, Cl-H in Cl 103.0
  formed: C-Cl in ClC1C=CCC=C1 61.0, C-H in C=CC 87.4